Computed conformers of C#CCNC(=O)c1cccc(CN)c1 (gas phase, atoms numbered as in the SMILES, hydrogens last, ±0.1 kcal/mol)

conformer: shape, energy above the lowest (kcal/mol)
1: C2-C3-N4-C5 177°; C3-N4-C5-O6 -3°; N4-C5-C7-C8 -163°; C10-C11-C12-N13 139°; C11-C12-N13-H24 -67°, 0.00
2: C2-C3-N4-C5 180°; C3-N4-C5-O6 -5°; N4-C5-C7-C8 20°; C10-C11-C12-N13 40°; C11-C12-N13-H24 -176°, 0.18
3: C2-C3-N4-C5 -179°; C3-N4-C5-O6 5°; N4-C5-C7-C8 -20°; C10-C11-C12-N13 44°; C11-C12-N13-H24 67°, 0.25
4: C2-C3-N4-C5 176°; C3-N4-C5-O6 -3°; N4-C5-C7-C8 21°; C10-C11-C12-N13 -92°; C11-C12-N13-H24 57°, 0.52
5: C2-C3-N4-C5 -177°; C3-N4-C5-O6 4°; N4-C5-C7-C8 158°; C10-C11-C12-N13 87°; C11-C12-N13-H24 58°, 0.62